Calculated geometry and vibrations (gas phase, Å, at the energy minimum)

C[C@H]1CNC[C@H](/C=C\c2nc(NO)cc3c2OCCC3)C1, C16H23N3O2:

44
C16H23N3O2
C 3.1158 1.0300 -3.2963
C 2.9469 1.2382 -1.7999
C 3.8119 2.3976 -1.3080
N 3.6618 2.7072 0.1090
C 2.2661 2.9137 0.4786
C 1.3139 1.7827 0.0656
C 1.5634 0.5518 0.8878
C 0.7215 -0.4520 1.1899
C -0.6735 -0.6203 0.7794
N -1.2124 0.2175 -0.1168
C -2.4726 0.0399 -0.4878
N -2.9002 0.9177 -1.5077
O -4.2891 1.2069 -1.3938
C -3.2870 -0.9682 0.0076
C -2.7566 -1.8472 0.9444
C -1.4310 -1.6677 1.3364
O -0.8056 -2.4851 2.2368
C -1.6692 -3.2976 3.0262
C -2.6883 -4.0125 2.1660
C -3.5834 -2.9718 1.5096
C 1.4909 1.5085 -1.4357
H 2.8368 1.9343 -3.8414
H 4.1492 0.7913 -3.5507
H 2.4823 0.2176 -3.6527
H 3.2706 0.3297 -1.2789
H 3.5400 3.2968 -1.8725
H 4.8666 2.2016 -1.5095
H 4.0574 1.9563 0.6604
H 2.2163 3.0799 1.5555
H 1.9354 3.8368 -0.0062
H 0.2857 2.1043 0.2286
H 2.5615 0.4549 1.3063
H 1.0956 -1.2413 1.8260
H -2.4061 1.7958 -1.4035
H -4.6263 0.9805 -2.2631
H -4.3075 -1.0675 -0.3303
H -2.1736 -2.6657 3.7649
H -1.0125 -3.9889 3.5470
H -2.1621 -4.5974 1.4100
H -3.2714 -4.7009 2.7774
H -4.1890 -3.4100 0.7165
H -4.2775 -2.5658 2.2499
H 1.1533 2.3917 -1.9920
H 0.8517 0.6768 -1.7332

Vibrational wavenumbers, cm⁻¹: 8, 36, 63, 69, 79, 95, 126, 133, 163, 164, 199, 221, 228, 234, 300, 303, 310, 338, 358, 371, 399, 418, 431, 436, 442, 482, 501, 526, 529, 558, 601, 620, 653, 698, 741, 748, 766, 779, 814, 835, 849, 871, 880, 885, 899, 902, 907, 934, 942, 985, 992, 1001, 1008, 1019, 1032, 1048, 1076, 1094, 1106, 1111, 1120, 1143, 1170, 1178, 1193, 1195, 1217, 1243, 1246, 1256, 1273, 1283, 1299, 1314, 1326, 1336, 1339, 1353, 1357, 1362, 1379, 1382, 1390, 1396, 1406, 1411, 1413, 1430, 1456, 1475, 1481, 1484, 1486, 1492, 1495, 1499, 1504, 1506, 1508, 1517, 1619, 1648, 1683, 2993, 2999, 3011, 3011, 3022, 3024, 3033, 3051, 3070, 3076, 3080, 3085, 3088, 3096, 3105, 3106, 3122, 3125, 3201, 3212, 3518, 3520, 3829
Zero-point energy: 10.350 eV
Entropy at 298.15 K (vibrations below 60 cm^-1 counted as 60): 595.4 J/(mol K)
Rotational constants (GHz): 0.483, 0.166, 0.138

C[C@H]1CNC[C@@H](/C=C\c2nc(NO)cc3c2OCCC3)C1, C16H23N3O2:

44
C16H23N3O2
C 1.8001 -0.8718 5.0619
C 0.9202 -0.9935 3.8279
C -0.4600 -1.5399 4.1905
N -1.3927 -1.6227 3.0726
C -1.5167 -0.3477 2.3771
C -0.1722 0.2292 1.9112
C -0.3578 1.5521 1.2404
C -0.4489 1.8047 -0.0749
C -0.4228 0.8147 -1.1574
N -0.8636 -0.4268 -0.9215
C -0.8423 -1.3139 -1.9090
N -1.2411 -2.6100 -1.5125
O -1.8110 -3.3317 -2.5978
C -0.4207 -1.0225 -3.1970
C 0.0195 0.2681 -3.4736
C 0.0272 1.1948 -2.4336
O 0.4281 2.4919 -2.5888
C 1.1716 2.7619 -3.7735
C 0.4952 2.1765 -4.9943
C 0.4646 0.6611 -4.8573
C 0.7680 0.3440 3.1110
H 2.7873 -0.4879 4.8045
H 1.3527 -0.1853 5.7833
H 1.9299 -1.8364 5.5540
H 1.3846 -1.7002 3.1297
H -0.3677 -2.5299 4.6405
H -0.9082 -0.8853 4.9463
H -1.0582 -2.3181 2.4151
H -2.1709 -0.4738 1.5162
H -1.9952 0.3611 3.0609
H 0.2460 -0.4802 1.1945
H -0.4100 2.4102 1.9052
H -0.5171 2.8349 -0.3965
H -1.9652 -2.5179 -0.8098
H -1.2951 -4.1404 -2.6107
H -0.4624 -1.7726 -3.9724
H 1.2439 3.8448 -3.8240
H 2.1785 2.3462 -3.6613
H -0.5187 2.5744 -5.0591
H 1.0315 2.4777 -5.8939
H 1.4627 0.2552 -5.0400
H -0.2001 0.2090 -5.5932
H 0.3616 1.0801 3.8162
H 1.7456 0.7158 2.7931

Vibrational wavenumbers, cm⁻¹: 17, 38, 41, 70, 86, 100, 115, 133, 168, 173, 196, 216, 227, 239, 287, 310, 314, 332, 363, 389, 400, 422, 428, 437, 439, 460, 480, 521, 525, 566, 595, 597, 616, 659, 732, 756, 773, 791, 814, 860, 864, 867, 880, 884, 889, 902, 935, 939, 962, 986, 1002, 1004, 1014, 1021, 1048, 1059, 1085, 1106, 1110, 1114, 1133, 1138, 1170, 1177, 1188, 1197, 1217, 1241, 1246, 1251, 1282, 1292, 1307, 1314, 1314, 1327, 1339, 1352, 1362, 1365, 1379, 1381, 1393, 1396, 1405, 1411, 1414, 1430, 1451, 1474, 1479, 1484, 1485, 1492, 1496, 1498, 1504, 1506, 1506, 1517, 1619, 1650, 1687, 2989, 2997, 3010, 3011, 3015, 3025, 3033, 3048, 3051, 3063, 3072, 3088, 3098, 3105, 3106, 3106, 3124, 3125, 3190, 3212, 3498, 3517, 3831
Zero-point energy: 10.349 eV
Entropy at 298.15 K (vibrations below 60 cm^-1 counted as 60): 595.5 J/(mol K)
Rotational constants (GHz): 0.501, 0.165, 0.135

N#C[C@H](c1nc[nH]n1)c1nnno1, C5H3N7O:

16
C5H3N7O
N 0.5900 -2.1809 2.4251
C 0.0588 -1.5211 1.6401
C -0.6216 -0.6830 0.6435
C 0.2181 -0.5274 -0.5947
N 0.5262 -1.5784 -1.3945
C 1.2441 -1.0080 -2.3406
N 1.3487 0.3100 -2.1076
N 0.6898 0.6416 -0.9791
C -0.9886 0.6485 1.2136
N -2.1268 1.2437 1.0599
N -1.9579 2.4377 1.7300
N -0.8250 2.5348 2.2410
O -0.1167 1.3385 1.9222
H -1.5539 -1.1761 0.3665
H 1.6929 -1.4983 -3.1860
H 1.8218 1.0183 -2.6393

Vibrational wavenumbers, cm⁻¹: 26, 54, 81, 104, 117, 268, 274, 321, 356, 470, 480, 573, 666, 681, 685, 713, 760, 820, 860, 883, 966, 986, 999, 1028, 1048, 1087, 1115, 1181, 1241, 1298, 1310, 1381, 1397, 1434, 1486, 1488, 1557, 1602, 2308, 3088, 3277, 3671
Zero-point energy: 2.736 eV
Entropy at 298.15 K (vibrations below 60 cm^-1 counted as 60): 427.3 J/(mol K)
Rotational constants (GHz): 1.385, 0.646, 0.502

NCc1cc(Cc2ccccc2)oc1C(F)(F)F, C13H12F3NO:

30
C13H12F3NO
N -0.4041 -0.0857 -4.0274
C -0.9323 0.8497 -3.0360
C -1.1725 0.2690 -1.6709
C -0.2431 0.2812 -0.5756
C -0.8292 -0.3800 0.4543
C -0.4027 -0.6996 1.8453
C 0.9831 -0.1843 2.1251
C 1.1721 1.1061 2.6158
C 2.4535 1.5991 2.8362
C 3.5619 0.8042 2.5654
C 3.3822 -0.4846 2.0746
C 2.0993 -0.9739 1.8556
O -2.0648 -0.8154 0.0871
C -2.2489 -0.4134 -1.1999
C -3.5490 -0.7993 -1.8015
F -3.7947 -2.1059 -1.6632
F -4.5830 -0.1538 -1.2497
F -3.5548 -0.5208 -3.1101
H 0.4412 -0.5193 -3.6785
H -1.0699 -0.8330 -4.1764
H -0.2219 1.6697 -2.9361
H -1.8513 1.2735 -3.4324
H 0.7330 0.7353 -0.5615
H -1.1183 -0.2626 2.5446
H -0.4415 -1.7813 1.9878
H 0.3107 1.7266 2.8274
H 2.5858 2.6003 3.2210
H 4.5581 1.1846 2.7400
H 4.2391 -1.1095 1.8663
H 1.9619 -1.9770 1.4725

Vibrational wavenumbers, cm⁻¹: 20, 21, 25, 41, 53, 97, 128, 145, 199, 219, 234, 280, 315, 332, 344, 398, 410, 446, 473, 493, 558, 579, 599, 629, 645, 671, 710, 718, 744, 767, 792, 834, 841, 860, 887, 905, 932, 946, 988, 998, 1007, 1020, 1050, 1058, 1101, 1103, 1141, 1173, 1179, 1182, 1198, 1199, 1199, 1223, 1228, 1248, 1333, 1344, 1362, 1366, 1384, 1401, 1448, 1488, 1489, 1504, 1535, 1609, 1635, 1656, 1665, 1676, 3041, 3070, 3082, 3126, 3173, 3174, 3188, 3198, 3209, 3254, 3497, 3582
Zero-point energy: 6.266 eV
Entropy at 298.15 K (vibrations below 60 cm^-1 counted as 60): 540.8 J/(mol K)
Rotational constants (GHz): 0.890, 0.196, 0.177